# Bonds broken and formed, calculated (isolated molecules, 298.15 K, bond dissociation enthalpies in kJ/mol, ±2 kJ/mol)

CC#CCCC(Br)S(C)=O + water, O -> CC#CC(O)CC(Br)S(C)=O + hydrogen, [H][H]; broken C-H in CC#CCCC(Br)S(C)=O 374.9, O-H in water, O 496.4; formed C-O in CC#CC(O)CC(Br)S(C)=O 353.5, H-H in hydrogen, [H][H] 435.4; ΔH 871.3 - 788.9 = 82.4 kJ/mol

CN(C)C1CC(Cc2ccccc2)OC1=O + hydrogen fluoride, F -> CN(C)C1CC(F)OC1=O + toluene, Cc1ccccc1; broken C-C in CN(C)C1CC(Cc2ccccc2)OC1=O 330.8, F-H in hydrogen fluoride, F 570.3; formed C-F in CN(C)C1CC(F)OC1=O 492.4, C-H in toluene, Cc1ccccc1 374.7; ΔH 901.1 - 867.1 = 34.0 kJ/mol